Geometry, computed (isolated molecules, Å, at the energy minimum):

24
C9H10N2O3
C -1.041 -0.822 -0.243
C -1.716 -0.994 -1.439
O 3.657 -0.910 1.824
H -4.855 -0.401 -0.304
H 1.167 2.849 -1.240
C 2.591 -0.334 -0.247
H -3.639 -0.970 -2.381
O 0.336 -1.051 -0.197
N 2.866 1.202 1.613
H -1.136 -0.389 1.846
H -1.164 -1.243 -2.333
N 0.638 1.126 -0.755
H 3.183 0.254 -0.947
C -1.701 -0.506 0.932
H 3.241 1.456 2.508
O 1.664 2.098 -0.909
C -3.098 -0.838 -1.455
C 3.095 -0.058 1.169
H -3.611 -0.112 1.815
C -3.781 -0.517 -0.287
C -3.082 -0.354 0.905
C 1.148 0.002 -0.431
H 2.503 1.905 0.993
H 2.734 -1.393 -0.436

Structure: NC(=O)C/C(=N\O)Oc1ccccc1